Relaxed molecules, calculated positions (Å). Atoms in the order of the SMILES, hydrogens last

15
C3H5N3O4
N 0.96 -1.61 -0.81
C -0.39 -1.63 -0.84
O -1.04 -2.51 -1.37
C -1.13 -0.46 -0.17
C -0.32 0.72 0.23
N -0.26 1.78 -0.47
O 0.54 2.75 0.11
N 0.42 0.65 1.51
O -0.19 0.96 2.51
O 1.57 0.26 1.45
H 1.48 -0.97 -0.24
H 1.43 -2.42 -1.19
H -1.65 -0.86 0.69
H -1.87 -0.13 -0.89
H 0.47 3.48 -0.51

Bonds of each atom but hydrogen, with their lengths:
N1: C2 1.35, H11 1.00, H12 1.01
C2: N1 1.35, O3 1.22, C4 1.54
O3: C2 1.22
C4: C2 1.54, C5 1.49, H13 1.08, H14 1.08
C5: C4 1.49, N6 1.27, N8 1.48
N6: C5 1.27, O7 1.38
O7: N6 1.38, H15 0.96
N8: C5 1.48, O9 1.21, O10 1.22
O9: N8 1.21
O10: N8 1.22

Double bonds: C2=O3, C5=N6, N8=O9

C5=N6 Z: N8 and O7 on the same side

SMILES: NC(=O)C/C(=N/O)[N+](=O)[O-]

---

20
C8H9FO2
C -2.56 1.09 1.47
C -1.39 0.81 1.58
C 0.03 0.46 1.66
C 0.68 0.32 0.28
C 0.62 1.59 -0.57
O 0.72 1.15 -1.93
C 0.37 -0.15 -2.03
O 0.36 -0.75 -3.07
C 0.03 -0.70 -0.65
C 0.50 -2.12 -0.51
F 0.16 -2.59 0.75
H -3.59 1.33 1.40
H 0.14 -0.47 2.21
H 0.55 1.24 2.22
H 1.72 0.04 0.43
H -0.33 2.11 -0.44
H 1.44 2.27 -0.38
H -1.06 -0.66 -0.55
H 1.58 -2.19 -0.61
H 0.02 -2.76 -1.25

Bonds of each atom but hydrogen, with their lengths:
C1: C2 1.21, H12 1.06
C2: C1 1.21, C3 1.46
C3: C2 1.46, C4 1.53, H13 1.09, H14 1.09
C4: C3 1.53, C5 1.53, C9 1.53, H15 1.09
C5: C4 1.53, O6 1.43, H16 1.09, H17 1.08
O6: C5 1.43, C7 1.35
C7: O6 1.35, O8 1.20, C9 1.52
O8: C7 1.20
C9: C4 1.53, C7 1.52, C10 1.50, H18 1.10
C10: C9 1.50, F11 1.39, H19 1.09, H20 1.09
F11: C10 1.39

Double bond: C7=O8
Triple bond: C1#C2

SMILES: C#CC[C@@H]1COC(=O)[C@H]1CF